A relaxed molecule, computed positions (Å). Atoms in the order of the SMILES, hydrogens last

N[C@H]1C(=O)NC(=O)[C@H]1CCl

N1: at (0.172, -0.917, 1.790)
C2: at (-0.570, -0.102, 0.860)
C3: at (-0.217, 1.387, 0.824)
O4: at (0.094, 2.086, 1.752)
N5: at (-0.364, 1.803, -0.490)
C6: at (-0.517, 0.772, -1.397)
O7: at (-0.623, 0.896, -2.589)
C8: at (-0.481, -0.534, -0.614)
C9: at (0.766, -1.317, -0.977)
Cl10: at (2.257, -0.380, -0.647)
H11: at (1.163, -0.724, 1.716)
H12: at (-0.098, -0.685, 2.736)
H13: at (-1.622, -0.133, 1.156)
H14: at (-0.230, 2.759, -0.781)
H15: at (-1.333, -1.145, -0.912)
H16: at (0.772, -1.543, -2.038)
H17: at (0.831, -2.226, -0.388)

Bonds of each atom but hydrogen, with their lengths:
N1: C2 1.442, H11 1.012, H12 1.011
C2: N1 1.442, C3 1.531, C8 1.539, H13 1.093
C3: C2 1.531, O4 1.203, N5 1.386
O4: C3 1.203
N5: C3 1.386, C6 1.382, H14 1.008
C6: N5 1.382, O7 1.203, C8 1.523
O7: C6 1.203
C8: C2 1.539, C6 1.523, C9 1.517, H15 1.090
C9: C8 1.517, Cl10 1.792, H16 1.085, H17 1.085
Cl10: C9 1.792

Double bonds: C3=O4, C6=O7